## Reaction thermochemistry, calculated (gas phase, 298.15 K, ±0.02 to 0.04 eV)

| reaction | type | ΔH (eV) |
| --- | --- | --- |
| CS(=O)(=O)CC(Br)C(Br)C(=O)N=[N+]=[N-] ⇌ CS(=O)(=O)CC=CC(=O)N=[N+]=[N-] + BrBr | reverse of the addition of bromine to the C=C bond | 0.897 |
| CS(=O)(=O)C(Cl)C=CC(=O)N=[N+]=[N-] + Cl ⇌ CS(=O)(=O)CC=CC(=O)N=[N+]=[N-] + ClCl | reverse of the chlorination of a saturated carbon | 1.029 |
| CC=CCS(C)(=O)=O + [N-]=[N+]=NC=O ⇌ CS(=O)(=O)CC=CC(=O)N=[N+]=[N-] + C | reverse of the exchange of groups with methane | -0.403 |
| CS(=O)(=O)CC(Br)CC(=O)N=[N+]=[N-] ⇌ CS(=O)(=O)CC=CC(=O)N=[N+]=[N-] + Br | reverse of the addition of hydrogen bromide to the C=C bond | 0.639 |
| CS(=O)(=O)CC=CN=C=O + N#N ⇌ CS(=O)(=O)CC=CC(=O)N=[N+]=[N-] | reverse of the rearrangement of the acyl azide to the isocyanate | 2.443 |
| CS(=O)(=O)CCCC(=O)N=[N+]=[N-] ⇌ CS(=O)(=O)CC=CC(=O)N=[N+]=[N-] + [H][H] | reverse of the hydrogenation of the C=C bond | 1.260 |
| CS(=O)(=O)CC=CC(N)=O + N#N ⇌ CS(=O)(=O)CC=CC(=O)N=[N+]=[N-] + [H][H] | reverse of the reduction of the azide with hydrogen | 3.636 |
| C=CC(=O)N=[N+]=[N-] + CCS(C)(=O)=O ⇌ CS(=O)(=O)CC=CC(=O)N=[N+]=[N-] + C | reverse of the exchange of groups with methane | -0.201 |
| C=CC1=CCCC1Cl + Cl ⇌ C=CC1=CCCC1 + ClCl | reverse of the chlorination of a saturated carbon | 1.351 |
| CCC1=CCCC1 ⇌ C=CC1=CCCC1 + [H][H] | reverse of the hydrogenation of the C=C bond | 1.141 |
| C=CC1(Cl)CCCC1 ⇌ C=CC1=CCCC1 + Cl | reverse of the addition of hydrogen chloride to the C=C bond | 0.417 |
| C=CC1(O)CCCC1 ⇌ C=CC1=CCCC1 + O | reverse of the addition of water to the C=C bond | 0.232 |
| CC(O)C1=CCCC1 ⇌ C=CC1=CCCC1 + O | reverse of the addition of water to the C=C bond | 0.341 |
| C=CC1CCCC1 ⇌ C=CC1=CCCC1 + [H][H] | reverse of the hydrogenation of the C=C bond | 0.915 |
| C=C + CC1=CCCC1 ⇌ C=CC1=CCCC1 + C | reverse of the exchange of groups with methane | -0.375 |
| C=CC1CCCC1Cl ⇌ C=CC1=CCCC1 + Cl | reverse of the addition of hydrogen chloride to the C=C bond | 0.378 |
| CC(Cl)C=C(O)C(=O)c1ccc(C(F)(F)F)cc1 ⇌ C=CC=C(O)C(=O)c1ccc(C(F)(F)F)cc1 + Cl | reverse of the addition of hydrogen chloride to the C=C bond | 0.524 |
| C=CCC(O)(O)C(=O)c1ccc(C(F)(F)F)cc1 ⇌ C=CC=C(O)C(=O)c1ccc(C(F)(F)F)cc1 + O | reverse of the addition of water to the C=C bond | 0.304 |
| O=C(C(O)=CCCBr)c1ccc(C(F)(F)F)cc1 ⇌ C=CC=C(O)C(=O)c1ccc(C(F)(F)F)cc1 + Br | reverse of the addition of hydrogen bromide to the C=C bond | 0.571 |
| C=CC=C(O)C(O)(C#N)c1ccc(C(F)(F)F)cc1 ⇌ C=CC=C(O)C(=O)c1ccc(C(F)(F)F)cc1 + C#N | reverse of the addition of hydrogen cyanide to the carbonyl group | 0.095 |
| C=CC=C(O)C(O)(OC)c1ccc(C(F)(F)F)cc1 ⇌ C=CC=C(O)C(=O)c1ccc(C(F)(F)F)cc1 + CO | reverse of the addition of methanol to the carbonyl group | 0.173 |
| C=CC=C(O)C(O)c1ccc(C(F)(F)F)cc1 ⇌ C=CC=C(O)C(=O)c1ccc(C(F)(F)F)cc1 + [H][H] | reverse of the hydrogenation of the C=O bond | 0.436 |
| O=C(C(O)=CC(Br)CBr)c1ccc(C(F)(F)F)cc1 ⇌ C=CC=C(O)C(=O)c1ccc(C(F)(F)F)cc1 + BrBr | reverse of the addition of bromine to the C=C bond | 1.063 |
| C=CC=C(O)C(O)(O)c1ccc(C(F)(F)F)cc1 ⇌ C=CC=C(O)C(=O)c1ccc(C(F)(F)F)cc1 + O | reverse of the hydration of the carbonyl group | -0.028 |
| COC(B(O)OC(=O)OCCl)C(=O)n1nnc(N)n1 + Cl ⇌ COC(=O)OB(O)C(OC)C(=O)n1nnc(N)n1 + ClCl | reverse of the chlorination of a saturated carbon | 1.198 |
| COC(=O)OB(O)C(OC)C(=NO)n1nnc(N)n1 + O ⇌ COC(=O)OB(O)C(OC)C(=O)n1nnc(N)n1 + NO | reverse of the oxime formation | 0.188 |
| COC(=O)OB(O)C(OC)C(O)(C#N)n1nnc(N)n1 ⇌ COC(=O)OB(O)C(OC)C(=O)n1nnc(N)n1 + C#N | reverse of the addition of hydrogen cyanide to the carbonyl group | 0.077 |
| COC(=O)OB(O)C(C)OC + Nc1nnn(C=O)n1 ⇌ COC(=O)OB(O)C(OC)C(=O)n1nnc(N)n1 + C | reverse of the exchange of groups with methane | -0.388 |
| COC(=O)OB(O)C(OC)C(O)n1nnc(N)n1 ⇌ COC(=O)OB(O)C(OC)C(=O)n1nnc(N)n1 + [H][H] | reverse of the hydrogenation of the C=O bond | 0.629 |
| CN=C(C(OC)B(O)OC(=O)OC)n1nnc(N)n1 + O ⇌ COC(=O)OB(O)C(OC)C(=O)n1nnc(N)n1 + CN | reverse of the imine formation with methylamine | -0.269 |
| COC(=O)OB(O)C(OCCl)C(=O)n1nnc(N)n1 + Cl ⇌ COC(=O)OB(O)C(OC)C(=O)n1nnc(N)n1 + ClCl | reverse of the chlorination of a saturated carbon | 1.297 |
| COC(=O)OB(O)C(OC)C(O)(OC)n1nnc(N)n1 ⇌ COC(=O)OB(O)C(OC)C(=O)n1nnc(N)n1 + CO | reverse of the addition of methanol to the carbonyl group | 0.314 |
| CC(=O)OCC(=O)N=Cc1ccncc1[N+](=O)[O-] + O ⇌ CC(=O)OCC(=O)N=Cc1ccncc1 + O[N+](=O)[O-] | reverse of the nitration of the aromatic ring with nitric acid | 0.997 |
| CC(=O)OCC(=O)N=Cc1ccnc(Cl)c1 + Cl ⇌ CC(=O)OCC(=O)N=Cc1ccncc1 + ClCl | reverse of the chlorination of the aromatic ring | 1.309 |
| CCOC(C)=O + O=CN=Cc1ccncc1 ⇌ CC(=O)OCC(=O)N=Cc1ccncc1 + C | reverse of the exchange of groups with methane | -0.354 |
| O=C(COC(=O)CCl)N=Cc1ccncc1 + Cl ⇌ CC(=O)OCC(=O)N=Cc1ccncc1 + ClCl | reverse of the chlorination of a saturated carbon | 0.986 |
| CC(=O)OCC(=O)N=Cc1ccncc1Cl + Cl ⇌ CC(=O)OCC(=O)N=Cc1ccncc1 + ClCl | reverse of the chlorination of the aromatic ring | 1.175 |
| CC(=O)O + O=C(CO)N=Cc1ccncc1 ⇌ CC(=O)OCC(=O)N=Cc1ccncc1 + O | reverse of the hydrolysis of the C(=O)-O bond | -0.079 |
| CC(=O)OCC(=O)N=Cc1ccnc([N+](=O)[O-])c1 + O ⇌ CC(=O)OCC(=O)N=Cc1ccncc1 + O[N+](=O)[O-] | reverse of the nitration of the aromatic ring with nitric acid | 1.194 |
| CC(=O)OC(Cl)C(=O)N=Cc1ccncc1 + Cl ⇌ CC(=O)OCC(=O)N=Cc1ccncc1 + ClCl | reverse of the chlorination of a saturated carbon | 1.107 |
| CC#Cc1ccc(NC(C)=O)cc1Cl + Cl ⇌ CC#Cc1ccc(NC(C)=O)cc1 + ClCl | reverse of the chlorination of the aromatic ring | 1.241 |
| CC#Cc1ccc(N)cc1 + CC(=O)O ⇌ CC#Cc1ccc(NC(C)=O)cc1 + O | reverse of the hydrolysis of the C(=O)-N bond | -0.051 |
| CC(=O)Nc1ccc(C#CCCl)cc1 + Cl ⇌ CC#Cc1ccc(NC(C)=O)cc1 + ClCl | reverse of the chlorination of a saturated carbon | 1.051 |
| CC#Cc1ccc(NC(=O)CCl)cc1 + Cl ⇌ CC#Cc1ccc(NC(C)=O)cc1 + ClCl | reverse of the chlorination of a saturated carbon | 1.175 |
| C#CC + CC(=O)Nc1ccc(C)cc1 ⇌ CC#Cc1ccc(NC(C)=O)cc1 + C | reverse of the exchange of groups with methane | -0.344 |
| CC + CC#Cc1ccc(NC=O)cc1 ⇌ CC#Cc1ccc(NC(C)=O)cc1 + C | reverse of the exchange of groups with methane | -0.373 |
| CC#Cc1ccc(NC(C)=O)c([N+](=O)[O-])c1 + O ⇌ CC#Cc1ccc(NC(C)=O)cc1 + O[N+](=O)[O-] | reverse of the nitration of the aromatic ring with nitric acid | 1.312 |
| CC#Cc1ccc(NC(C)=O)cc1[N+](=O)[O-] + O ⇌ CC#Cc1ccc(NC(C)=O)cc1 + O[N+](=O)[O-] | reverse of the nitration of the aromatic ring with nitric acid | 1.143 |
| CC(=O)O + CN(C)N1CCC(O)C1 ⇌ CC(=O)OC1CCN(N(C)C)C1 + O | reverse of the hydrolysis of the C(=O)-O bond | -0.112 |
| CC + CN(C)N1CCC(OC=O)C1 ⇌ CC(=O)OC1CCN(N(C)C)C1 + C | reverse of the exchange of groups with methane | -0.429 |
| CN(C)N1CCC(OC(=O)CCl)C1 + Cl ⇌ CC(=O)OC1CCN(N(C)C)C1 + ClCl | reverse of the chlorination of a saturated carbon | 1.004 |
| CC(=O)OC1CCN(N(C)CCl)C1 + Cl ⇌ CC(=O)OC1CCN(N(C)C)C1 + ClCl | reverse of the chlorination of a saturated carbon | 1.493 |
| N#CC(O)(CC(=O)O)C(F)(F)F ⇌ O=C(O)CC(=O)C(F)(F)F + C#N | reverse of the addition of hydrogen cyanide to the carbonyl group | 0.730 |
| CCC(=O)O + O=CC(F)(F)F ⇌ O=C(O)CC(=O)C(F)(F)F + C | reverse of the exchange of groups with methane | -0.257 |
| O=C(O)CC(O)(O)C(F)(F)F ⇌ O=C(O)CC(=O)C(F)(F)F + O | reverse of the hydration of the carbonyl group | 0.715 |
| O=C(O)C(Cl)C(=O)C(F)(F)F + Cl ⇌ O=C(O)CC(=O)C(F)(F)F + ClCl | reverse of the chlorination of a saturated carbon | 0.893 |
| COC(O)(CC(=O)O)C(F)(F)F ⇌ O=C(O)CC(=O)C(F)(F)F + CO | reverse of the addition of methanol to the carbonyl group | 0.822 |
| COC(=O)CC(=O)C(F)(F)F + O ⇌ O=C(O)CC(=O)C(F)(F)F + CO | reverse of the esterification with methanol | 0.242 |
| CNC(=O)CC(=O)C(F)(F)F + O ⇌ O=C(O)CC(=O)C(F)(F)F + CN | reverse of the condensation of the acid with methylamine | 0.416 |
| O=C(O)CC(O)C(F)(F)F ⇌ O=C(O)CC(=O)C(F)(F)F + [H][H] | reverse of the hydrogenation of the C=O bond | 1.146 |
| C[Si](C)(C)C(Br)Cc1cccc(S)c1 ⇌ C[Si](C)(C)C=Cc1cccc(S)c1 + Br | reverse of the addition of hydrogen bromide to the C=C bond | 0.620 |
| C[Si](C)(C)C(Cl)Cc1cccc(S)c1 ⇌ C[Si](C)(C)C=Cc1cccc(S)c1 + Cl | reverse of the addition of hydrogen chloride to the C=C bond | 0.495 |
| C[Si](C)(C)C=Cc1cc(S)ccc1Cl + Cl ⇌ C[Si](C)(C)C=Cc1cccc(S)c1 + ClCl | reverse of the chlorination of the aromatic ring | 1.235 |
| C[Si](C)(C)CC(O)c1cccc(S)c1 ⇌ C[Si](C)(C)C=Cc1cccc(S)c1 + O | reverse of the addition of water to the C=C bond | 0.352 |
| C[Si](C)(C)C=Cc1ccc([N+](=O)[O-])c(S)c1 + O ⇌ C[Si](C)(C)C=Cc1cccc(S)c1 + O[N+](=O)[O-] | reverse of the nitration of the aromatic ring with nitric acid | 1.204 |
| C[Si](C)(C=Cc1cccc(S)c1)CCl + Cl ⇌ C[Si](C)(C)C=Cc1cccc(S)c1 + ClCl | reverse of the chlorination of a saturated carbon | 1.107 |
| C[Si](C)(C)C1CC=CCC1c1cccc(S)c1 ⇌ C[Si](C)(C)C=Cc1cccc(S)c1 + C=CC=C | reverse of the Diels-Alder reaction with 1,3-butadiene | 1.524 |
| C[Si](C)(C)C=Cc1ccc(Cl)c(S)c1 + Cl ⇌ C[Si](C)(C)C=Cc1cccc(S)c1 + ClCl | reverse of the chlorination of the aromatic ring | 1.277 |
| CC(=NO)c1cccc(C=CCC(C)(C)C)c1 + O ⇌ CC(=O)c1cccc(C=CCC(C)(C)C)c1 + NO | reverse of the oxime formation | 0.425 |
| CC(=O)c1cccc(C(Br)C(Br)CC(C)(C)C)c1 ⇌ CC(=O)c1cccc(C=CCC(C)(C)C)c1 + BrBr | reverse of the addition of bromine to the C=C bond | 1.032 |
| CC(=O)c1cc(C=CCC(C)(C)C)ccc1[N+](=O)[O-] + O ⇌ CC(=O)c1cccc(C=CCC(C)(C)C)c1 + O[N+](=O)[O-] | reverse of the nitration of the aromatic ring with nitric acid | 1.082 |
| CC(=O)c1cccc(CC(Br)CC(C)(C)C)c1 ⇌ CC(=O)c1cccc(C=CCC(C)(C)C)c1 + Br | reverse of the addition of hydrogen bromide to the C=C bond | 0.585 |
| CC(=O)c1cccc(CC(O)CC(C)(C)C)c1 ⇌ CC(=O)c1cccc(C=CCC(C)(C)C)c1 + O | reverse of the addition of water to the C=C bond | 0.314 |
| CC(=O)c1cc(C=CCC(C)(C)C)ccc1Cl + Cl ⇌ CC(=O)c1cccc(C=CCC(C)(C)C)c1 + ClCl | reverse of the chlorination of the aromatic ring | 1.093 |
| CC(O)c1cccc(C=CCC(C)(C)C)c1 ⇌ CC(=O)c1cccc(C=CCC(C)(C)C)c1 + [H][H] | reverse of the hydrogenation of the C=O bond | 0.522 |
| C=CCC(C)(C)C + CC(=O)c1cccc(C)c1 ⇌ CC(=O)c1cccc(C=CCC(C)(C)C)c1 + C | reverse of the exchange of groups with methane | -0.320 |
| COC(Br)C(Br)S(C)(=O)=O ⇌ COC=CS(C)(=O)=O + BrBr | reverse of the addition of bromine to the C=C bond | 0.950 |
| CS(=O)(=O)C=COCCl + Cl ⇌ COC=CS(C)(=O)=O + ClCl | reverse of the chlorination of a saturated carbon | 1.237 |
| COCC(Br)S(C)(=O)=O ⇌ COC=CS(C)(=O)=O + Br | reverse of the addition of hydrogen bromide to the C=C bond | 0.380 |
| COC(Br)CS(C)(=O)=O ⇌ COC=CS(C)(=O)=O + Br | reverse of the addition of hydrogen bromide to the C=C bond | 0.729 |
| COC=CS(=O)(=O)CCl + Cl ⇌ COC=CS(C)(=O)=O + ClCl | reverse of the chlorination of a saturated carbon | 1.022 |
| COCC(O)S(C)(=O)=O ⇌ COC=CS(C)(=O)=O + O | reverse of the addition of water to the C=C bond | 0.243 |
| COCC(Cl)S(C)(=O)=O ⇌ COC=CS(C)(=O)=O + Cl | reverse of the addition of hydrogen chloride to the C=C bond | 0.284 |
| COCCS(C)(=O)=O ⇌ COC=CS(C)(=O)=O + [H][H] | reverse of the hydrogenation of the C=C bond | 1.142 |
| C=C(COC)COCC(O)S(C)(=O)=O ⇌ C=C(COC)COC=CS(C)(=O)=O + O | reverse of the addition of water to the C=C bond | 0.298 |
| COCC(Br)(CBr)COC=CS(C)(=O)=O ⇌ C=C(COC)COC=CS(C)(=O)=O + BrBr | reverse of the addition of bromine to the C=C bond | 1.188 |
| C=C(COC)COCCS(C)(=O)=O ⇌ C=C(COC)COC=CS(C)(=O)=O + [H][H] | reverse of the hydrogenation of the C=C bond | 1.089 |
| C=C(COC=CS(C)(=O)=O)COCCl + Cl ⇌ C=C(COC)COC=CS(C)(=O)=O + ClCl | reverse of the chlorination of a saturated carbon | 1.360 |
| C=C(COC)COC(Br)C(Br)S(C)(=O)=O ⇌ C=C(COC)COC=CS(C)(=O)=O + BrBr | reverse of the addition of bromine to the C=C bond | 0.842 |
| C=C(C)COC + COC=CS(C)(=O)=O ⇌ C=C(COC)COC=CS(C)(=O)=O + C | reverse of the exchange of groups with methane | -0.208 |
| COCC(C)COC=CS(C)(=O)=O ⇌ C=C(COC)COC=CS(C)(=O)=O + [H][H] | reverse of the hydrogenation of the C=C bond | 1.327 |
| C=C(COC)COC(Cl)CS(C)(=O)=O ⇌ C=C(COC)COC=CS(C)(=O)=O + Cl | reverse of the addition of hydrogen chloride to the C=C bond | 0.634 |